**Calculated heats of reaction (gas phase, 298.15 K, ±3 kJ/mol)**

reaction: type | heat of reaction (kJ/mol) | Gibbs energy of reaction (kJ/mol)
- NC1CCC(F)C1=O + hydroxylamine, NO ⇌ NC1CCC(F)C1=NO + water, O: oxime formation | -55.1 | -47.0
- C=CC(OC)OCC=COC + hydrogen, [H][H] ⇌ C=CC(OC)OCCCOC: hydrogenation of the C=C bond | -103.4 | -67.2
- NNC1CNCNC1 + chlorine, ClCl ⇌ NNC1CNCNC1Cl + hydrogen chloride, Cl: chlorination of a saturated carbon | -150.1 | -147.9
- NS(=O)(=O)C1CCc2ncoc2C1 + chlorine, ClCl ⇌ NS(=O)(=O)C1CCc2nc(Cl)oc2C1 + hydrogen chloride, Cl: chlorination of the aromatic ring | -108.5 | -105.8
- CP(C)CCN + chlorine, ClCl ⇌ CP(C)C(Cl)CN + hydrogen chloride, Cl: chlorination of a saturated carbon | -130.5 | -127.4
- CN(C)c1ccccc1C(N)=O + chlorine, ClCl ⇌ CN(C)c1cccc(Cl)c1C(N)=O + hydrogen chloride, Cl: chlorination of the aromatic ring | -102.6 | -102.0